Computed electron affinities of radicals (isolated molecules, 298.15 K, from a machine-learned potential, ±0.5 kcal/mol)

| radical | anion | electron affinity (kcal/mol) |
| --- | --- | --- |
| COCC([NH])CC=O | COCC([NH-])CC=O | 30.7 |
| COCC(N)[CH]C=O | COCC(N)[CH-]C=O | 45.3 |